Calculated isomers (gas phase, 298.15 K)

**C7H11N4O2PS2 (±1.1 kJ/mol)**

isomer	ΔH relative to the lowest isomer listed (kJ/mol)
C[C@@H](/C(=N/O)C(=O)Sc1nnns1)P(C)C	22.1
C[C@@H](/C(=N\O)C(=O)Sc1nnns1)P(C)C	0.0

**C10H17N3O3S (±3 kJ/mol)**

isomer	ΔH relative to the lowest isomer listed (kJ/mol)
CC(=O)N[C@@H]1CO[C@@H](C(N)=O)[C@H]2SCNC[C@H]21	15.4
CCOc1nc(S(N)(=O)=O)ncc1C(C)(C)C	111.0
CC(=O)NC[C@@H]1C[C@@](C=O)(C(N)=O)N[C@H](C)S1	0.0

**C11H17N3O3S2 (±3 kJ/mol)**

isomer	ΔH relative to the lowest isomer listed (kJ/mol)
O=S(=O)(N[C@@H]1CCC[C@@H]2CCSC[C@H]21)c1cnon1	113.4
O=S(=O)(N[C@@H]1CCC[C@@H]2CCO[C@@H]2C1)c1nncs1	30.3
CS(=O)(=O)c1ccc2c(c1)[C@@H](C[C@H](O)NN)SCN2	0.0

**C13H10ClF3O (±1.2 kJ/mol)**

isomer	ΔH relative to the lowest isomer listed (kJ/mol)
FC(F)(F)O[C@H]1C=C[C@H](c2ccc(Cl)cc2)C=C1	0.8
FC(F)(F)O[C@H]1C=C[C@@H](c2ccc(Cl)cc2)C=C1	0.0

**C11H14N4O2S2 (±3 kJ/mol)**

isomer	ΔH relative to the lowest isomer listed (kJ/mol)
Nc1nsc2ncc(S(=O)(=O)C3CCCCC3)nc12	9.1
O=C[C@@H]1CS[C@H]2CN(C(=O)c3c[nH]c(S)n3)CN[C@@H]12	0.0
O=C(N[C@@H]1CCSCN1)c1ccc(/C=N/O)c(S)n1	99.3

**C11H15NO3S (±1.1 kJ/mol)**

isomer	ΔH relative to the lowest isomer listed (kJ/mol)
c1cc(C[C@@H]2CCO[C@H]3CSC[C@@H]3O2)no1	0.0
c1cc(C[C@@H]2CCO[C@H]3CSC[C@H]3O2)no1	10.8
c1cc(C[C@@H]2CCO[C@@H]3CSC[C@H]3O2)no1	4.3
c1cc(C[C@@H]2CCO[C@@H]3CSC[C@@H]3O2)no1	2.0

**C13H13ClO (±1 kJ/mol)**

isomer	ΔH relative to the lowest isomer listed (kJ/mol)
C=CC/C=C\C(=O)Cc1ccc(Cl)cc1	10.6
C=CC/C=C/C(=O)Cc1ccc(Cl)cc1	0.0

**C12H11NO3 (±1.1 kJ/mol)**

isomer	ΔH relative to the lowest isomer listed (kJ/mol)
C=C/C=C(\C(=O)CC(=O)O)c1ccncc1	7.6
C=C/C=C(/C(=O)CC(=O)O)c1ccncc1	0.0